# Conformers, calculated (gas phase, atoms numbered as in the SMILES, hydrogens last, ±0.1 kcal/mol)

## NCc1ccc(-c2ccc(Cl)cc2)o1

{"conformer": "1", "shape": "H15-N1-C2-C3 -60°; N1-C2-C3-C4 -111°; C5-C6-C7-C8 3°", "delta_e_kcal_per_mol": 0.00}
{"conformer": "2", "shape": "H15-N1-C2-C3 173°; N1-C2-C3-C4 -16°; C5-C6-C7-C8 174°", "delta_e_kcal_per_mol": 0.89}

## CC(=O)c1cc(C2CCC2)on1

{"conformer": "1", "shape": "C1-C2-C4-C5 180°; C5-C6-C7-C8 127°", "delta_e_kcal_per_mol": 0.00}
{"conformer": "2", "shape": "C1-C2-C4-C5 -180°; C5-C6-C7-C8 53°", "delta_e_kcal_per_mol": 0.78}
{"conformer": "3", "shape": "C1-C2-C4-C5 -178°; C5-C6-C7-C8 -98°", "delta_e_kcal_per_mol": 1.02}
{"conformer": "4", "shape": "C1-C2-C4-C5 -178°; C5-C6-C7-C8 -127°", "delta_e_kcal_per_mol": 1.13}
{"conformer": "5", "shape": "C1-C2-C4-C5 -180°; C5-C6-C7-C8 62°", "delta_e_kcal_per_mol": 1.59}

## CC(=O)c1cccc(S(=O)(=O)NC[N+](=O)[O-])c1

{"conformer": "1", "shape": "C1-C2-C4-C5 -179°; C7-C8-S9-O10 -20°; C8-S9-N12-C13 -66°; S9-N12-C13-N14 85°; N12-C13-N14-O15 -156°", "delta_e_kcal_per_mol": 0.00}
{"conformer": "2", "shape": "C1-C2-C4-C5 -3°; C7-C8-S9-O10 -161°; C8-S9-N12-C13 65°; S9-N12-C13-N14 -87°; N12-C13-N14-O15 -23°", "delta_e_kcal_per_mol": 0.40}
{"conformer": "3", "shape": "C1-C2-C4-C5 0°; C7-C8-S9-O10 -17°; C8-S9-N12-C13 -68°; S9-N12-C13-N14 84°; N12-C13-N14-O15 -156°", "delta_e_kcal_per_mol": 0.42}
{"conformer": "4", "shape": "C1-C2-C4-C5 -177°; C7-C8-S9-O10 174°; C8-S9-N12-C13 -91°; S9-N12-C13-N14 -78°; N12-C13-N14-O15 -24°", "delta_e_kcal_per_mol": 2.20}
{"conformer": "5", "shape": "C1-C2-C4-C5 -176°; C7-C8-S9-O10 151°; C8-S9-N12-C13 93°; S9-N12-C13-N14 77°; N12-C13-N14-O15 22°", "delta_e_kcal_per_mol": 2.24}

## c1nc(CCCC2CCCC2)ns1

{"conformer": "1", "shape": "N2-C3-C4-C5 65°; C3-C4-C5-C6 57°; C4-C5-C6-C7 57°; C5-C6-C7-C8 177°", "delta_e_kcal_per_mol": 0.00}
{"conformer": "2", "shape": "N2-C3-C4-C5 62°; C3-C4-C5-C6 62°; C4-C5-C6-C7 180°; C5-C6-C7-C8 -179°", "delta_e_kcal_per_mol": 0.13}
{"conformer": "3", "shape": "N2-C3-C4-C5 -62°; C3-C4-C5-C6 -63°; C4-C5-C6-C7 177°; C5-C6-C7-C8 63°", "delta_e_kcal_per_mol": 0.21}
{"conformer": "4", "shape": "N2-C3-C4-C5 65°; C3-C4-C5-C6 -179°; C4-C5-C6-C7 178°; C5-C6-C7-C8 180°", "delta_e_kcal_per_mol": 0.42}
{"conformer": "5", "shape": "N2-C3-C4-C5 -99°; C3-C4-C5-C6 58°; C4-C5-C6-C7 59°; C5-C6-C7-C8 59°", "delta_e_kcal_per_mol": 0.59}

## C(=C\c1cccc(-c2ccccc2)c1)/CC1CC1

{"conformer": "1", "shape": "C1-C2-C3-C4 -173°; C6-C7-C8-C9 -141°; C2-C1-C15-C16 -120°; C1-C15-C16-C17 -153°", "delta_e_kcal_per_mol": 0.00}
{"conformer": "2", "shape": "C1-C2-C3-C4 10°; C6-C7-C8-C9 -141°; C2-C1-C15-C16 -119°; C1-C15-C16-C17 -154°", "delta_e_kcal_per_mol": 0.03}
{"conformer": "3", "shape": "C1-C2-C3-C4 162°; C6-C7-C8-C9 -142°; C2-C1-C15-C16 -122°; C1-C15-C16-C17 -154°", "delta_e_kcal_per_mol": 0.04}
{"conformer": "4", "shape": "C1-C2-C3-C4 -161°; C6-C7-C8-C9 -38°; C2-C1-C15-C16 -118°; C1-C15-C16-C17 -82°", "delta_e_kcal_per_mol": 0.06}
{"conformer": "5", "shape": "C1-C2-C3-C4 -20°; C6-C7-C8-C9 142°; C2-C1-C15-C16 -123°; C1-C15-C16-C17 -153°", "delta_e_kcal_per_mol": 0.09}

## CN(C)c1ccc(CO)[nH]1

{"conformer": "1", "shape": "C1-N2-C4-C5 7°; C6-C7-C8-O9 -126°; C7-C8-O9-H21 55°", "delta_e_kcal_per_mol": 0.00}
{"conformer": "2", "shape": "C1-N2-C4-C5 -115°; C6-C7-C8-O9 138°; C7-C8-O9-H21 172°", "delta_e_kcal_per_mol": 1.92}